# Tautomeric equilibria (computed, gas phase, 298.15 K, ±0.4 kcal/mol)

tautomer A: tautomer B; ΔH (A to B) (kcal/mol); ΔG (A to B) (kcal/mol); B at equilibrium (%)
C=NOC(O)=CC#N: C=NOC(=O)CC#N; -12.7; -12.8; >99
C=NOC(O)=CC(=O)O: C=NOC(=O)CC(=O)O; -11.4; -11.8; >99
C=NOC(=O)C=C(O)O: C=NOC(=O)CC(=O)O; -6.9; -7.8; >99
C=NOC(=O)C=C(C)O: C=NOC(=O)CC(C)=O; 2.5; 1.7; 6
C=NOC(=O)CC(=C)O: C=NOC(=O)CC(C)=O; -10.1; -10.5; >99
C=NOC(O)=CC(C)=O: C=NOC(=O)CC(C)=O; -3.6; -4.1; >99
C=NOC(O)=CC(=C)O: C=NOC(=O)CC(C)=O; -26.0; -26.4; >99
C=NOC(=O)CC(=N)O: C=NOC(=O)CC(N)=O; -13.1; -13.2; >99
C=NOC(O)=CC(N)=O: C=NOC(=O)CC(N)=O; -9.5; -9.3; >99
C=NOC(=O)C=C(N)O: C=NOC(=O)CC(N)=O; -6.2; -7.3; >99
C=NOC(O)=CC(=N)O: C=NOC(=O)CC(N)=O; -21.1; -22.4; >99